Enthalpies of isomers, computed (gas phase, 298.15 K, from a machine-learned potential, ±0.3 kcal/mol)

**C12H11N5O4**

isomer,relative enthalpy (kcal/mol)
COC(=O)n1nnnc1/N=C\c1c(C)cc(C=O)cc1O,9.1
COC(=O)n1nnnc1/N=C/c1c(C)cc(C=O)cc1O,0.0

**C9H11NO2S**

isomer,relative enthalpy (kcal/mol)
CS(=O)(=O)/C=C/c1ccc(N)cc1,0.0
CS(=O)(=O)/C=C\c1ccc(N)cc1,4.4

**C7H5BCl2N6O4**

isomer,relative enthalpy (kcal/mol)
O=C[C@@H](Cl)c1nnnc2nc(O[C@@H](Cl)B(O)O)nnc12,0.0
O=C[C@@H](Cl)c1nnnc2nc(O[C@H](Cl)B(O)O)nnc12,3.0